**Heats of reaction, calculated (isolated molecules, 298.15 K, ±3 kJ/mol)**

| reaction | type | ΔH (kJ/mol) | ΔG (kJ/mol) | log10 K |
| --- | --- | --- | --- | --- |
| Cc1cccc(C(=O)N=[N+]=[N-])c1 + nitric acid (O[N+](=O)[O-]) = Cc1cccc(C(=O)N=[N+]=[N-])c1[N+](=O)[O-] + water (O) | nitration of the aromatic ring with nitric acid | -94.1 | -86.0 | 15.1 |
| Cc1cccc(C(=O)N=[N+]=[N-])c1 + chlorine (ClCl) = [N-]=[N+]=NC(=O)c1cccc(CCl)c1 + hydrogen chloride (Cl) | chlorination of a saturated carbon | -111.3 | -106.6 | 18.7 |
| Cc1cccc(C(=O)N=[N+]=[N-])c1 + chlorine (ClCl) = Cc1ccc(Cl)c(C(=O)N=[N+]=[N-])c1 + hydrogen chloride (Cl) | chlorination of the aromatic ring | -99.3 | -97.2 | 17.0 |
| Cc1cccc(C(=O)N=[N+]=[N-])c1 + acetylene (C#C) = Cc1cccc(C(=O)n2ccnn2)c1 | addition of acetylene to the azide | -236.9 | -183.8 | 32.2 |
| Cc1cccc(C(C)(C)C)c1 + chlorine (ClCl) = Cc1cccc(C(C)(C)CCl)c1 + hydrogen chloride (Cl) | chlorination of a saturated carbon | -120.1 | -117.6 | 20.6 |
| Cc1cccc(C(C)(C)C)c1 + nitric acid (O[N+](=O)[O-]) = Cc1cc([N+](=O)[O-])cc(C(C)(C)C)c1 + water (O) | nitration of the aromatic ring with nitric acid | -132.8 | -126.6 | 22.2 |
| Cc1cccc(C(C)(C)C)c1 + chlorine (ClCl) = Cc1cc(C(C)(C)C)ccc1Cl + hydrogen chloride (Cl) | chlorination of the aromatic ring | -127.7 | -123.1 | 21.6 |
| Cc1cccc(C(C)(C)C)c1 + methane (C) = ethane (CC) + Cc1cccc(C(C)C)c1 | exchange of groups with methane | 15.5 | 8.7 | -1.5 |